Geometry, calculated (gas phase, Å, at the energy minimum)

**CC[C@H](C)CC1CC1, C8H16**

Rotational constants (GHz): 4.530, 0.922, 0.875

24
CC[C@H](C)CC1CC1
C -2.9876 0.2837 -1.0331
C -1.4903 0.4081 -1.2804
C -0.6256 0.1807 -0.0413
C -0.9113 1.2141 1.0423
C 0.8523 0.1828 -0.4325
C 1.7915 -0.2096 0.6772
C 3.0852 -0.8915 0.3397
C 1.9701 -1.6680 0.9894
H -3.2256 -0.6788 -0.5784
H -3.3548 1.0652 -0.3700
H -3.5443 0.3577 -1.9664
H -1.2649 1.3978 -1.6898
H -1.1939 -0.3149 -2.0446
H -0.8621 -0.8124 0.3582
H -0.7017 2.2198 0.6701
H -0.2954 1.0468 1.9244
H -1.9516 1.1853 1.3620
H 1.1194 1.1756 -0.8102
H 0.9978 -0.5142 -1.2640
H 1.8291 0.4605 1.5251
H 3.2856 -1.0848 -0.7041
H 3.9560 -0.6646 0.9351
H 2.0932 -1.9677 2.0187
H 1.4291 -2.3715 0.3728

**CC[C@H](C)CNC(C)=O, C7H15NO**

Rotational constants (GHz): 3.356, 0.744, 0.692

24
CC[C@H](C)CNC(C)=O
C -1.8930 1.2373 -2.3840
C -0.4766 0.8480 -1.9835
C -0.3361 0.4473 -0.5173
C -0.6828 1.5895 0.4282
C 1.0866 -0.0506 -0.2714
N 1.2884 -0.6122 1.0494
C 0.9419 -1.8947 1.3298
C 1.1802 -2.3440 2.7506
O 0.4747 -2.6410 0.4862
H -2.5924 0.4343 -2.1488
H -2.2276 2.1349 -1.8664
H -1.9555 1.4319 -3.4536
H 0.2066 1.6780 -2.1917
H -0.1480 0.0112 -2.6041
H -1.0066 -0.3950 -0.3239
H -1.7235 1.8922 0.3293
H -0.5269 1.2991 1.4673
H -0.0576 2.4614 0.2193
H 1.7944 0.7709 -0.3997
H 1.3288 -0.8279 -0.9949
H 1.6339 -0.0330 1.7904
H 0.2364 -2.6875 3.1673
H 1.8644 -3.1891 2.7360
H 1.5904 -1.5612 3.3853

**CC[C@H](C)C[N+](=O)[O-], C5H11NO2**

Rotational constants (GHz): 4.567, 1.029, 0.991

19
CC[C@H](C)C[N+](=O)[O-]
C -1.0633 0.4737 -2.1364
C 0.1186 0.6534 -1.1940
C 0.0693 -0.2643 0.0275
C -1.1496 -0.0091 0.9045
C 1.3553 -0.0681 0.8173
N 1.4045 -1.0042 1.9790
O 1.3792 -0.5248 3.1023
O 1.4442 -2.1984 1.7244
H -0.9382 1.0810 -3.0313
H -1.9993 0.7697 -1.6673
H -1.1574 -0.5668 -2.4481
H 0.1652 1.6932 -0.8571
H 1.0451 0.4610 -1.7403
H 0.0533 -1.3013 -0.3165
H -1.1470 -0.6492 1.7864
H -1.1685 1.0287 1.2421
H -2.0699 -0.2067 0.3599
H 1.4294 0.9320 1.2348
H 2.2292 -0.2999 0.2129

**CC[C@H](C)P(=O)(OC)OC, C6H15O3P**

Rotational constants (GHz): 1.551, 0.818, 0.721

25
CC[C@H](C)P(=O)(OC)OC
C -1.9212 -0.2925 -2.6248
C -1.6027 -0.0067 -1.1633
C -0.1034 -0.0954 -0.8522
C 0.4785 -1.4912 -1.0713
P 0.2133 0.5232 0.8032
O -0.3434 1.8450 1.0973
O 1.7894 0.4436 1.0253
C 2.5744 1.6109 0.7578
O -0.2931 -0.6703 1.7045
C -0.3190 -0.4821 3.1254
H -1.3647 0.3780 -3.2808
H -1.6730 -1.3158 -2.9016
H -2.9822 -0.1465 -2.8215
H -1.9557 0.9904 -0.8987
H -2.1366 -0.7120 -0.5223
H 0.4196 0.6186 -1.5004
H 1.5298 -1.5303 -0.7921
H 0.3954 -1.7784 -2.1179
H -0.0597 -2.2226 -0.4700
H 2.1406 2.4777 1.2489
H 2.6336 1.7917 -0.3152
H 3.5679 1.4104 1.1444
H -0.8842 0.4131 3.3733
H 0.6963 -0.3994 3.5083
H -0.8001 -1.3592 3.5436

**CCC[C@H](C)C(=O)OC, C7H14O2**

Rotational constants (GHz): 2.358, 0.944, 0.779

23
CCC[C@H](C)C(=O)OC
C -2.6126 0.6454 -1.8573
C -1.6141 -0.0708 -0.9599
C -0.9498 0.8773 0.0281
C 0.0405 0.1895 0.9584
C 0.5927 1.1563 2.0074
C 1.2080 -0.3628 0.1762
O 1.7447 0.1901 -0.7510
O 1.6225 -1.5440 0.6660
C 2.7757 -2.0828 0.0108
H -3.0874 -0.0412 -2.5563
H -3.3976 1.1164 -1.2647
H -2.1197 1.4264 -2.4361
H -0.8466 -0.5466 -1.5745
H -2.1180 -0.8699 -0.4102
H -1.7158 1.3599 0.6409
H -0.4276 1.6673 -0.5161
H -0.4440 -0.6473 1.4635
H 1.2998 0.6601 2.6707
H 1.1002 1.9882 1.5201
H -0.2205 1.5559 2.6114
H 3.6162 -1.4000 0.1045
H 2.9847 -3.0208 0.5116
H 2.5688 -2.2466 -1.0433

**CCC[C@H](C)C(N)=O, C6H13NO**

Rotational constants (GHz): 2.767, 1.270, 1.067

21
CCC[C@H](C)C(N)=O
C -2.7799 -0.6240 -0.6987
C -1.3937 0.0010 -0.7518
C -0.3908 -0.7509 0.1109
C 1.0152 -0.1597 0.0704
C 1.9920 -1.0001 0.8887
C 0.9896 1.2481 0.6409
N 1.4992 2.2225 -0.1583
O 0.5474 1.4888 1.7485
H -3.4847 -0.0853 -1.3305
H -2.7526 -1.6610 -1.0349
H -3.1681 -0.6153 0.3198
H -1.4495 1.0400 -0.4187
H -1.0386 0.0216 -1.7859
H -0.7278 -0.7518 1.1497
H -0.3378 -1.7936 -0.2141
H 1.3533 -0.1204 -0.9695
H 1.6730 -1.0210 1.9295
H 3.0022 -0.5933 0.8492
H 2.0180 -2.0217 0.5113
H 1.8889 2.0173 -1.0567
H 1.5449 3.1586 0.2004